# Heats of reaction (computed, isolated molecules, 298.15 K, machine-learned potential, ±0.03 eV)

| reaction | type | reaction enthalpy (eV) | Gibbs energy of reaction (eV) | log10 K |
| --- | --- | --- | --- | --- |
| C=C(CN)COC=CC(C)=O + BrBr -> C=C(CN)COC(Br)C(Br)C(C)=O | addition of bromine to the C=C bond | -0.990 | -0.474 | 8.0 |
| C=C(CN)COC=CC(C)=O + O -> CC(=O)C=COCC(CN)CO | addition of water to the C=C bond | -0.423 | 0.091 | -1.5 |
| C=C(CN)COC=CC(C)=O + O -> CC(=O)C=COCC(C)(O)CN | addition of water to the C=C bond | -0.668 | -0.159 | 2.7 |
| C=C(CN)COC=CC(C)=O + NO -> C=C(CN)COC=CC(C)=NO + O | oxime formation | -0.456 | -0.375 | 6.3 |
| C=C(CN)COC=CC1CCC1 + [H][H] -> C=C(CN)COC=CCCCC | opening of the four-membered ring with hydrogen | -1.422 | -1.099 | 18.6 |
| C=C(CN)COC=CC1CCC1 + BrBr -> NCC(Br)(CBr)COC=CC1CCC1 | addition of bromine to the C=C bond | -1.264 | -0.733 | 12.4 |
| C=C(CN)COC=CC1CCC1 + C -> C=CCOC=CC1CCC1 + CCN | exchange of groups with methane | 0.258 | 0.157 | -2.6 |
| C=C(CN)COC=CC1CCC1 + Cl -> C=C(CN)COCC(Cl)C1CCC1 | addition of hydrogen chloride to the C=C bond | -0.544 | -0.066 | 1.1 |